# Electron affinities of radicals (calculated, gas phase, 298.15 K, machine-learned potential, ±0.6 kcal/mol)

radical: anion, electron affinity (kcal/mol)
CC(C)(C)CCc1cccc(C[NH])c1: CC(C)(C)CCc1cccc(C[NH-])c1, 23.1
CC(C)(C)c1cccc(C[CH]C#N)c1: CC(C)(C)c1cccc(C[CH-]C#N)c1, 37.2
CC(C)(C)c1cccc(C[CH]C(N)=O)c1: CC(C)(C)c1cccc(C[CH-]C(N)=O)c1, 39.1
CC(C)(C)CCc1cccc(C[O])c1: CC(C)(C)CCc1cccc(C[O-])c1, 49.9
[CH2]C(=O)c1cccc(CC[N+](=O)[O-])c1: [CH2-]C(=O)c1cccc(CC[N+](=O)[O-])c1, 53.4
[CH2]S(=O)(=O)c1cccc(CCC(C)(C)C)c1: [CH2-]S(=O)(=O)c1cccc(CCC(C)(C)C)c1, 54.1
CC(C)(C)c1cccc(CCC([NH])=O)c1: CC(C)(C)c1cccc(CCC([NH-])=O)c1, 70.1
CC(C)(C)CCc1cccc(C([O])=O)c1: CC(C)(C)CCc1cccc(C(=O)[O-])c1, 82.6